Bond lengths and angles (computed, gas phase, atoms numbered as in the SMILES, hydrogens last)

**O=C(c1cnncn1)[C@H]1C[C@H]2CCNC[C@H]2C1**

bond	length (Å)
O1=C2	1.212
C2-C3	1.511
C3:C4	1.398
C4:N5	1.326
N5:N6	1.335
N6:C7	1.328
C7:N8	1.339
C2-C9	1.505
C9-C10	1.564
C10-C11	1.528
C11-C12	1.529
C12-C13	1.525
C13-N14	1.459
N14-C15	1.457
C15-C16	1.528
C16-C17	1.531
N8:C3	1.323
C17-C9	1.535
C16-C11	1.534

angle	value (degrees)
O1-C2-C3	118.2
O1-C2-C9	124.9
C3-C2-C9	116.9
C2-C3-C4	120.2
C2-C3-N8	119.3
C4-C3-N8	120.4
C3-C4-N5	121.7
C4-N5-N6	118.2
N5-N6-C7	118.2
N6-C7-N8	127.0
C7-N8-C3	114.5
C2-C9-C10	110.2
C2-C9-C17	113.5
C10-C9-C17	106.1

**CNc1nnc[nH]1**

bond	length (Å)
C1-N2	1.458
N2-C3	1.378
C3:N4	1.306
N4:N5	1.394
N5:C6	1.298
C6:N7	1.371
N7:C3	1.364

angle	value (degrees)
C1-N2-C3	115.1
N2-C3-N4	126.4
N2-C3-N7	122.8
N4-C3-N7	110.8
C3-N4-N5	106.9
N4-N5-C6	107.3
N5-C6-N7	110.7
C6-N7-C3	104.3

**C/C(=N/C1N[C@@H]2CCCCC[C@H]2N1)c1nnco1**

bond	length (Å)
C1-C2	1.502
C2=N3	1.272
N3-C4	1.472
C4-N5	1.451
N5-C6	1.465
C6-C7	1.520
C7-C8	1.536
C8-C9	1.533
C9-C10	1.531
C10-C11	1.528
C11-C12	1.512
C12-N13	1.463
C2-C14	1.479
C14:N15	1.296
N15:N16	1.396
N16:C17	1.286
C17:O18	1.347
N13-C4	1.451
O18:C14	1.364
C12-C6	1.522

angle	value (degrees)
C1-C2-N3	119.5
C1-C2-C14	115.2
N3-C2-C14	125.3
C2-N3-C4	121.2
N3-C4-N5	110.0
N3-C4-N13	110.0
N5-C4-N13	104.8
C4-N5-C6	108.8
N5-C6-C7	111.5
N5-C6-C12	100.5
C7-C6-C12	113.8
C6-C7-C8	114.9
C7-C8-C9	117.0
C8-C9-C10	116.4

**C/C(=N/[C@H]1N[C@H]2CCCCC[C@H]2N1)c1nnco1**

bond	length (Å)
C1-C2	1.500
C2=N3	1.271
N3-C4	1.454
C4-N5	1.459
N5-C6	1.472
C6-C7	1.526
C7-C8	1.528
C8-C9	1.525
C9-C10	1.526
C10-C11	1.529
C11-C12	1.517
C12-N13	1.462
C2-C14	1.480
C14:N15	1.294
N15:N16	1.397
N16:C17	1.286
C17:O18	1.349
N13-C4	1.445
O18:C14	1.362
C12-C6	1.550

angle	value (degrees)
C1-C2-N3	119.8
C1-C2-C14	115.2
N3-C2-C14	125.0
C2-N3-C4	121.2
N3-C4-N5	110.6
N3-C4-N13	108.0
N5-C4-N13	106.1
C4-N5-C6	109.0
N5-C6-C7	110.9
N5-C6-C12	103.0
C7-C6-C12	116.0
C6-C7-C8	113.8
C7-C8-C9	115.8
C8-C9-C10	115.4

**CP(C)[C@@]1(/N=N/c2nnno2)[C@@H](C(=O)O)CSc2snnc2[C@H]1F**

bond	length (Å)
C1-P2	1.833
P2-C3	1.838
P2-C4	1.923
C4-N5	1.447
N5=N6	1.251
N6-C7	1.401
C7:N8	1.298
N8:N9	1.375
N9:N10	1.249
N10:O11	1.427
C4-C12	1.553
C12-C13	1.523
C13=O14	1.199
C13-O15	1.350
C12-C16	1.530
C16-S17	1.806
S17-C18	1.733
C18:S19	1.699
S19:N20	1.690
N20:N21	1.279
N21:C22	1.369
C22-C23	1.496
C23-F24	1.386
C23-C4	1.541
O11:C7	1.318
C22:C18	1.379

angle	value (degrees)
C1-P2-C3	98.5
C1-P2-C4	101.2
C3-P2-C4	102.5
P2-C4-N5	103.4
P2-C4-C12	111.7
P2-C4-C23	106.4
N5-C4-C12	115.2
N5-C4-C23	104.8
C12-C4-C23	114.4
C4-N5-N6	116.0
N5-N6-C7	110.9
N6-C7-N8	128.5
N6-C7-O11	117.1
N8-C7-O11	114.2